Enthalpies of isomers (calculated, isolated molecules, 298.15 K, ±1.4 kJ/mol)

C6H5BrN2O

isomer: enthalpy above the lowest of these (kJ/mol)
CC(=O)c1ccnc(Br)n1: 64.8
Nc1ccc(Br)c(C=O)n1: 59.7
CC(=O)c1ncc(Br)cn1: 84.9
NC(=O)c1ccc(Br)nc1: 0.0
CC(=O)c1cnc(Br)nc1: 73.3
NC(=O)c1ccnc(Br)c1: 2.6
NC(=O)c1cnccc1Br: 16.8

C11H18N4O

c1nnn(CO[C@H]2CC[C@H]3CCC[C@@H]3C2)n1: 24.0
c1nnn(CO[C@H]2CC[C@@H]3CCC[C@H]3C2)n1: 0.0
c1nnn(CO[C@H]2CC[C@@H]3CCC[C@@H]3C2)n1: 2.3
c1nnn(CO[C@H]2CC[C@H]3CCC[C@H]3C2)n1: 2.4

C5H9ClO3

CC[C@H](O)C(=O)OCCl: 6.4
O=CCOCOCCCl: 139.6
CCCOC(=O)[C@H](O)Cl: 0.0
ClCOCOC[C@H]1CO1: 220.1

C12H20F2O3S

CC(C)[C@H]1[C@@H](C=O)[C@H](S(C)(=O)=O)CC[C@@H]1C(F)F: 7.8
CC(C)[C@H]1[C@@H](C=O)[C@@H](S(C)(=O)=O)CC[C@H]1C(F)F: 12.6
CC(C)[C@H]1[C@@H](C=O)[C@H](S(C)(=O)=O)CC[C@H]1C(F)F: 10.0
CC(C)[C@H]1[C@H](C=O)[C@@H](S(C)(=O)=O)CC[C@@H]1C(F)F: 0.0